Relaxed molecules: calculated positions (Å); atoms in no particular order

| atom | x (Å) | y (Å) | z (Å) |
| --- | --- | --- | --- |
| C1 | -0.928 | 0.817 | -0.057 |
| H2 | 2.691 | -2.102 | 1.084 |
| H3 | 1.433 | -2.646 | -0.060 |
| O4 | 0.134 | -1.323 | 2.050 |
| H5 | -2.551 | -0.461 | -0.626 |
| H6 | -2.844 | 1.276 | -0.860 |
| H7 | 0.500 | 2.218 | 0.152 |
| N8 | -0.311 | 2.030 | -0.420 |
| H9 | -0.050 | 2.042 | -1.395 |
| H10 | -1.780 | 0.394 | -1.969 |
| C11 | -2.105 | 0.481 | -0.933 |
| H12 | -1.204 | 0.848 | 0.996 |
| H13 | 2.529 | -1.295 | -0.504 |
| O14 | -0.010 | -0.366 | -0.204 |
| O15 | 1.598 | 0.537 | 1.403 |
| S16 | 0.895 | -0.657 | 1.045 |
| C17 | 2.002 | -1.795 | 0.301 |

Bonds of each atom but hydrogen, with their lengths:
C1: N8 1.408, C11 1.505, H12 1.089, O14 1.505
O4: S16 1.426
N8: C1 1.408, H7 1.010, H9 1.009
C11: C1 1.505, H5 1.087, H6 1.088, H10 1.089
O14: C1 1.505, S16 1.570
O15: S16 1.431
S16: O4 1.426, O14 1.570, O15 1.431, C17 1.753
C17: H2 1.087, H3 1.085, H13 1.084, S16 1.753

Double bonds: O4=S16, O15=S16

SMILES: C[C@H](N)OS(C)(=O)=O

Atoms in the order of the SMILES: C11, C1, N8, O14, S16, C17, O15, O4

---

| atom | x (Å) | y (Å) | z (Å) |
| --- | --- | --- | --- |
| H1 | 0.214 | 0.301 | 1.782 |
| F2 | -0.785 | 3.735 | -2.806 |
| H3 | -2.532 | -1.026 | 2.246 |
| C4 | -0.918 | 1.076 | -1.933 |
| H5 | -0.501 | 0.318 | 4.166 |
| H6 | -1.865 | 1.512 | -2.217 |
| H7 | 0.012 | -2.775 | -0.511 |
| H8 | 2.472 | -0.448 | -0.900 |
| C9 | -0.878 | -0.084 | -1.176 |
| H10 | -1.800 | -0.553 | -0.859 |
| C11 | 1.492 | 1.143 | -1.948 |
| C12 | 0.342 | -0.648 | -0.792 |
| H13 | 1.783 | -3.125 | 1.206 |
| C14 | 1.392 | -2.127 | 1.081 |
| H15 | -0.875 | -1.460 | 4.073 |
| C16 | -1.809 | -0.251 | 2.458 |
| C17 | -0.027 | -1.843 | 1.486 |
| C18 | 0.271 | 1.691 | -2.317 |
| C19 | -0.811 | -0.515 | 3.555 |
| H20 | 2.412 | 1.623 | -2.246 |
| F21 | 0.017 | 2.623 | -4.462 |
| H22 | -2.170 | 0.757 | 2.329 |
| C23 | 0.350 | -1.895 | 0.021 |
| F24 | 1.348 | 3.632 | -3.105 |
| H25 | -0.602 | -2.686 | 1.849 |
| H26 | 2.106 | -1.334 | 1.254 |
| C27 | 1.521 | -0.023 | -1.188 |
| C28 | 0.217 | 2.923 | -3.168 |
| C29 | -0.374 | -0.543 | 2.119 |

Bonds of each atom but hydrogen, with their lengths:
F2: C28 1.340
C4: H6 1.081, C9 1.386, C18 1.393
C9: C4 1.386, H10 1.082, C12 1.398
C11: C18 1.388, H20 1.080, C27 1.392
C12: C9 1.398, C23 1.489, C27 1.392
C14: H13 1.079, C17 1.503, C23 1.504, H26 1.081
C16: H3 1.081, C19 1.506, H22 1.078, C29 1.503
C17: C14 1.503, C23 1.514, H25 1.083, C29 1.487
C18: C4 1.393, C11 1.388, C28 1.498
C19: H5 1.079, H15 1.080, C16 1.506, C29 1.501
F21: C28 1.343
C23: H7 1.082, C12 1.489, C14 1.504, C17 1.514
F24: C28 1.336
C27: H8 1.081, C11 1.392, C12 1.392
C28: F2 1.340, C18 1.498, F21 1.343, F24 1.336
C29: H1 1.082, C16 1.503, C17 1.487, C19 1.501

Aromatic bonds: C4:C9, C4:C18, C9:C12, C11:C18, C11:C27, C12:C27

SMILES: FC(F)(F)c1ccc([C@H]2C[C@H]2C2CC2)cc1

Atoms in the order of the SMILES: F2, C28, F21, F24, C18, C4, C9, C12, C23, C14, C17, C29, C16, C19, C27, C11